Acidities, calculated (gas phase, 298.15 K, machine-learned potential, ±0.02 eV):

**COC1CC(N)CO1**

ion formed: atom, deprotonation enthalpy (eV)
- COC1CC([NH-])CO1: N, 16.881

**COC1COC(C#N)C1**

- COC1CO[C-](C#N)C1: C, 16.164

**COC1COC(C=O)C1**

- COC1CO[C-](C=O)C1: C, 15.877

**COC1COC(CN)C1**

- COC1COC(C[NH-])C1: N, 16.971

**COC1COC(CO)C1**

- COC1COC(C[O-])C1: O, 16.098

**COC1COC(O)C1**

- COC1COC([O-])C1: O, 15.812